Acidities (computed, isolated molecules, 298.15 K, ±0.02 eV)

CC1(C#N)NCCC1N

ion formed: atom; deprotonation enthalpy (eV)
CC1(C#N)[N-]CCC1N: N; 16.148
CC1(C#N)NCCC1[NH-]: N; 16.433

CC1(C(=O)C2CCCCCS2)CNCS1

CC1(C(=O)[C-]2CCCCCS2)CNCS1: C; 15.179